Vibrations (calculated, isolated molecules, harmonic):

N#C[C@@H]1C[C@@H]2CCS[C@H]2C1, C8H11NS:

Vibrational wavenumbers, cm⁻¹: 37, 100, 142, 212, 244, 292, 339, 408, 469, 515, 551, 573, 620, 689, 784, 803, 838, 905, 931, 955, 972, 1000, 1010, 1055, 1080, 1107, 1134, 1150, 1165, 1196, 1221, 1260, 1278, 1291, 1298, 1308, 1325, 1351, 1358, 1369, 1413, 1492, 1502, 1507, 1508, 2288, 3004, 3025, 3048, 3064, 3072, 3075, 3089, 3103, 3126, 3133, 3138
Zero-point energy: 111.4 kcal/mol
Entropy at 298.15 K (vibrations below 60 cm^-1 counted as 60): 394.4 J/(mol K)
Rotational constants (GHz): 2.626, 0.714, 0.619

N#C[C@@H]1C[C@H]2CCS[C@@H]2C1, C8H11NS:

Vibrational wavenumbers, cm⁻¹: 38, 103, 140, 220, 250, 288, 338, 408, 468, 519, 542, 568, 635, 690, 764, 811, 841, 903, 930, 958, 976, 1001, 1027, 1039, 1088, 1098, 1132, 1144, 1181, 1202, 1209, 1258, 1281, 1294, 1296, 1309, 1330, 1345, 1360, 1368, 1415, 1492, 1502, 1508, 1509, 2288, 3004, 3020, 3046, 3061, 3075, 3075, 3087, 3102, 3127, 3133, 3136
Zero-point energy: 111.4 kcal/mol
Entropy at 298.15 K (vibrations below 60 cm^-1 counted as 60): 394.0 J/(mol K)
Rotational constants (GHz): 2.548, 0.715, 0.628

N#C[C@@H]1C[C@H]2CCS[C@H]2C1, C8H11NS:

Vibrational wavenumbers, cm⁻¹: 66, 91, 140, 208, 257, 322, 378, 445, 490, 519, 538, 568, 689, 702, 734, 807, 865, 890, 910, 957, 988, 1011, 1018, 1039, 1048, 1088, 1111, 1132, 1176, 1199, 1229, 1258, 1270, 1289, 1302, 1318, 1328, 1332, 1344, 1374, 1391, 1485, 1489, 1496, 1507, 2292, 3041, 3054, 3056, 3056, 3068, 3072, 3091, 3099, 3115, 3122, 3126
Zero-point energy: 111.5 kcal/mol
Entropy at 298.15 K (vibrations below 60 cm^-1 counted as 60): 391.6 J/(mol K)
Rotational constants (GHz): 2.577, 0.745, 0.655

C[S@@](=O)C[C@H](C=O)C(=O)O, C5H8O4S:

Vibrational wavenumbers, cm⁻¹: 47, 78, 82, 133, 173, 215, 244, 250, 304, 317, 367, 395, 447, 613, 652, 714, 717, 781, 836, 862, 890, 956, 964, 999, 1032, 1069, 1122, 1186, 1218, 1246, 1334, 1340, 1348, 1414, 1452, 1454, 1464, 1475, 1779, 1815, 3003, 3028, 3047, 3050, 3116, 3154, 3165, 3300
Zero-point energy: 83.8 kcal/mol
Entropy at 298.15 K (vibrations below 60 cm^-1 counted as 60): 431.1 J/(mol K)
Rotational constants (GHz): 1.630, 0.844, 0.615

C=C[C@H](C[C@H](C=C)SC)c1ccc(N)cc1, C14H19NS:

Vibrational wavenumbers, cm⁻¹: 29, 39, 41, 75, 83, 112, 121, 129, 169, 179, 196, 226, 266, 269, 299, 314, 337, 367, 396, 416, 438, 491, 531, 551, 566, 632, 642, 652, 664, 732, 739, 776, 806, 831, 837, 852, 877, 931, 932, 951, 962, 974, 978, 979, 1001, 1020, 1025, 1028, 1034, 1035, 1094, 1136, 1143, 1165, 1198, 1211, 1225, 1240, 1286, 1303, 1309, 1327, 1331, 1352, 1352, 1362, 1373, 1389, 1450, 1455, 1472, 1475, 1495, 1502, 1556, 1633, 1656, 1674, 1680, 1686, 3035, 3040, 3042, 3051, 3088, 3130, 3143, 3143, 3146, 3156, 3161, 3163, 3165, 3179, 3182, 3236, 3239, 3564, 3666
Zero-point energy: 186.7 kcal/mol
Entropy at 298.15 K (vibrations below 60 cm^-1 counted as 60): 557.8 J/(mol K)
Rotational constants (GHz): 0.656, 0.284, 0.249

CC(=O)NNC(=S)NCF, C4H8FN3OS:

Vibrational wavenumbers, cm⁻¹: 44, 60, 75, 82, 109, 137, 237, 266, 308, 367, 406, 451, 480, 520, 585, 606, 615, 643, 669, 808, 979, 992, 1019, 1062, 1087, 1166, 1231, 1272, 1279, 1324, 1366, 1410, 1430, 1476, 1481, 1508, 1527, 1543, 1606, 1741, 3062, 3086, 3149, 3153, 3163, 3494, 3512, 3663
Zero-point energy: 86.1 kcal/mol
Entropy at 298.15 K (vibrations below 60 cm^-1 counted as 60): 447.0 J/(mol K)
Rotational constants (GHz): 1.397, 0.766, 0.511